Electron affinities of radicals, computed (isolated molecules, 298.15 K, ±3 kJ/mol)

radical,anion,electron affinity (kJ/mol)
COC(=O)CP(C)c1snc(F)c1C(C)(C)C[NH],COC(=O)CP(C)c1snc(F)c1C(C)(C)C[NH-],141.7
CC(C)(CC=N[O])C1(CC(O)S(=O)(=O)c2nnco2)CC1,CC(C)(CC=N[O-])C1(CC(O)S(=O)(=O)c2nnco2)CC1,206.3
CC(C)(CC=NO)C1(C[C](O)S(=O)(=O)c2nnco2)CC1,CC(C)(CC=NO)C1(C[C-](O)S(=O)(=O)c2nnco2)CC1,234.8
COC(=O)[CH]P(C)c1snc(F)c1C(C)(C)CN,COC(=O)[CH-]P(C)c1snc(F)c1C(C)(C)CN,248.9